# Bond dissociation enthalpy by substituent (calculated, isolated molecules, 298.15 K, ±0.5 kcal/mol)

substituent: molecule | product | bond dissociation enthalpy (kcal/mol)
tert-butyl: CC(=O)Nc1ccc2cccc(C(C)(C)C)c2c1 | CC(=O)Nc1c[c]c2cccc(C(C)(C)C)c2c1 + [H] | 113.0
acetyl: CC(=O)Nc1ccc2cccc(C(C)=O)c2c1 | CC(=O)Nc1c[c]c2cccc(C(C)=O)c2c1 + [H] | 113.0
methoxycarbonyl: COC(=O)c1cccc2ccc(NC(C)=O)cc12 | COC(=O)c1cccc2[c]cc(NC(C)=O)cc12 + [H] | 113.1
carbamoyl: CC(=O)Nc1ccc2cccc(C(N)=O)c2c1 | CC(=O)Nc1c[c]c2cccc(C(N)=O)c2c1 + [H] | 113.1
methoxy: COc1cccc2ccc(NC(C)=O)cc12 | COc1cccc2[c]cc(NC(C)=O)cc12 + [H] | 113.1
cyclopropyl: CC(=O)Nc1ccc2cccc(C3CC3)c2c1 | CC(=O)Nc1c[c]c2cccc(C3CC3)c2c1 + [H] | 113.1
dimethylamino: CC(=O)Nc1ccc2cccc(N(C)C)c2c1 | CC(=O)Nc1c[c]c2cccc(N(C)C)c2c1 + [H] | 113.1
hydroxy: CC(=O)Nc1ccc2cccc(O)c2c1 | CC(=O)Nc1c[c]c2cccc(O)c2c1 + [H] | 113.1
carboxy: CC(=O)Nc1ccc2cccc(C(=O)O)c2c1 | CC(=O)Nc1c[c]c2cccc(C(=O)O)c2c1 + [H] | 113.1
methylthio: CSc1cccc2ccc(NC(C)=O)cc12 | CSc1cccc2[c]cc(NC(C)=O)cc12 + [H] | 113.2
bromo: CC(=O)Nc1ccc2cccc(Br)c2c1 | CC(=O)Nc1c[c]c2cccc(Br)c2c1 + [H] | 113.2
amino: CC(=O)Nc1ccc2cccc(N)c2c1 | CC(=O)Nc1c[c]c2cccc(N)c2c1 + [H] | 113.2
chloro: CC(=O)Nc1ccc2cccc(Cl)c2c1 | CC(=O)Nc1c[c]c2cccc(Cl)c2c1 + [H] | 113.2
H: CC(=O)Nc1ccc2ccccc2c1 | CC(=O)Nc1c[c]c2ccccc2c1 + [H] | 113.2
trifluoromethyl: CC(=O)Nc1ccc2cccc(C(F)(F)F)c2c1 | CC(=O)Nc1c[c]c2cccc(C(F)(F)F)c2c1 + [H] | 113.3
acetamido: CC(=O)Nc1ccc2cccc(NC(C)=O)c2c1 | CC(=O)Nc1c[c]c2cccc(NC(C)=O)c2c1 + [H] | 113.3
fluoro: CC(=O)Nc1ccc2cccc(F)c2c1 | CC(=O)Nc1c[c]c2cccc(F)c2c1 + [H] | 113.3
nitro: CC(=O)Nc1ccc2cccc([N+](=O)[O-])c2c1 | CC(=O)Nc1c[c]c2cccc([N+](=O)[O-])c2c1 + [H] | 113.4
cyano: CC(=O)Nc1ccc2cccc(C#N)c2c1 | CC(=O)Nc1c[c]c2cccc(C#N)c2c1 + [H] | 113.4
acetoxy: CC(=O)Nc1ccc2cccc(OC(C)=O)c2c1 | CC(=O)Nc1c[c]c2cccc(OC(C)=O)c2c1 + [H] | 113.4

amino: CN(C)c1ccc(N)o1 | CN(C)c1c[c]c(N)o1 + [H] | 116.8
hydroxy: CN(C)c1ccc(O)o1 | CN(C)c1c[c]c(O)o1 + [H] | 117.1
methoxy: COc1ccc(N(C)C)o1 | COc1[c]cc(N(C)C)o1 + [H] | 117.6
phenyl: CN(C)c1ccc(-c2ccccc2)o1 | CN(C)c1c[c]c(-c2ccccc2)o1 + [H] | 119.1
tert-butyl: CN(C)c1ccc(C(C)(C)C)o1 | CN(C)c1c[c]c(C(C)(C)C)o1 + [H] | 119.1
aminomethyl: CN(C)c1ccc(CN)o1 | CN(C)c1c[c]c(CN)o1 + [H] | 119.2
hydroxymethyl: CN(C)c1ccc(CO)o1 | CN(C)c1c[c]c(CO)o1 + [H] | 119.2
ethyl: CCc1ccc(N(C)C)o1 | CCc1[c]cc(N(C)C)o1 + [H] | 119.3
acetyl: CC(=O)c1ccc(N(C)C)o1 | CC(=O)c1[c]cc(N(C)C)o1 + [H] | 119.4
vinyl: C=Cc1ccc(N(C)C)o1 | C=Cc1[c]cc(N(C)C)o1 + [H] | 119.4
mercapto: CN(C)c1ccc(S)o1 | CN(C)c1c[c]c(S)o1 + [H] | 119.5
methylthio: CSc1ccc(N(C)C)o1 | CSc1[c]cc(N(C)C)o1 + [H] | 119.6
ethynyl: C#Cc1ccc(N(C)C)o1 | C#Cc1[c]cc(N(C)C)o1 + [H] | 119.9
cyano: CN(C)c1ccc(C#N)o1 | CN(C)c1c[c]c(C#N)o1 + [H] | 120.3
bromo: CN(C)c1ccc(Br)o1 | CN(C)c1c[c]c(Br)o1 + [H] | 120.5
trifluoromethyl: CN(C)c1ccc(C(F)(F)F)o1 | CN(C)c1c[c]c(C(F)(F)F)o1 + [H] | 120.5
chloro: CN(C)c1ccc(Cl)o1 | CN(C)c1c[c]c(Cl)o1 + [H] | 120.7
methylsulfonyl: CN(C)c1ccc(S(C)(=O)=O)o1 | CN(C)c1c[c]c(S(C)(=O)=O)o1 + [H] | 121.1
fluoro: CN(C)c1ccc(F)o1 | CN(C)c1c[c]c(F)o1 + [H] | 121.4
nitro: CN(C)c1ccc([N+](=O)[O-])o1 | CN(C)c1c[c]c([N+](=O)[O-])o1 + [H] | 121.5